A distorted molecule, calculated positions (Å) and forces (kJ/mol/Å, ±0.9). Atoms in the order of the SMILES, hydrogens last

# O=S1(=O)CCC=C1Br

Energy above the relaxed shape: 28.0 kJ/mol

13
positions, forces
O -1.353 1.350 1.382 4.8 -3.3 1.1
S -0.917 0.022 1.071 5.5 3.3 -22.4
O -1.453 -1.090 1.789 5.5 1.7 1.1
C -0.999 -0.252 -0.696 23.2 -3.5 18.2
C 0.363 0.164 -1.257 96.0 3.4 13.4
C 1.453 0.075 -0.152 -647.2 -28.7 213.5
C 0.854 -0.015 1.085 159.2 12.6 -166.1
Br 1.741 -0.077 2.715 -3.9 -0.5 14.0
H -1.180 -1.316 -0.826 0.5 0.4 -0.3
H -1.837 0.325 -1.079 4.5 1.3 -1.7
H 0.648 -0.480 -2.087 -8.1 0.5 -7.2
H 0.336 1.188 -1.633 -2.1 -0.6 -0.6
H 2.431 0.111 -0.328 361.9 13.7 -63.0

Bond to hydrogen, length, relaxed length, force on H away from its neighbour:
C4–H9 1.087 1.087 -0.4
C4–H10 1.087 1.087 -2.2
C5–H11 1.089 1.089 3.1
C5–H12 1.091 1.091 -0.3
C6–H13 0.994 1.081 367.6